Calculated proton affinities (isolated molecules, 298.15 K, ±1.9 kJ/mol)

C=Cc1nc(N)c[nH]1:

| ion formed | atom | proton affinity (kJ/mol) |
| --- | --- | --- |
| C=Cc1[nH]cc(N)[nH+]1 | N | 966 |
| C=Cc1nc([NH3+])c[nH]1 | N | 899 |

C=Cc1ncc[nH]1:

| ion formed | atom | proton affinity (kJ/mol) |
| --- | --- | --- |
| C=Cc1[nH]cc[nH+]1 | N | 958 |

CC(=O)c1ncc[nH]1:

| ion formed | atom | proton affinity (kJ/mol) |
| --- | --- | --- |
| CC(=O)c1[nH]cc[nH+]1 | N | 916 |